**Calculated reaction enthalpies from bond strengths (gas phase, 298.15 K, bond dissociation enthalpies in kJ/mol, from a machine-learned potential, ±2 kJ/mol)**

FC(F)(F)COCS + C → CS + COCC(F)(F)F
Broken: S-C in FC(F)(F)COCS 307.2, C-H in C 438.0
Formed: S-C in CS 311.1, C-H in COCC(F)(F)F 407.5
ΔH = 745.2 - 718.6 = 26.6 kJ/mol